# Heats of reaction, calculated (isolated molecules, 298.15 K, machine-learned potential, ±1 kcal/mol)

reaction	ΔH (kcal/mol)
C=COC(=O)c1nc([N+](=O)[O-])ccc1C(F)(F)F + water, O -> C=COC(=O)c1ncccc1C(F)(F)F + nitric acid, O[N+](=O)[O-]	25.8
C=COC(=O)c1ncc([N+](=O)[O-])cc1C(F)(F)F + water, O -> C=COC(=O)c1ncccc1C(F)(F)F + nitric acid, O[N+](=O)[O-]	25.4
CCOC(=O)c1ncccc1C(F)(F)F -> C=COC(=O)c1ncccc1C(F)(F)F + hydrogen, [H][H]	31.6
O=C(OC(Br)CBr)c1ncccc1C(F)(F)F -> C=COC(=O)c1ncccc1C(F)(F)F + bromine, BrBr	27.0
C=COC(=O)c1ncccc1C + fluoroform, FC(F)F -> C=COC(=O)c1ncccc1C(F)(F)F + methane, C	0.5
CC(Br)OC(=O)c1ncccc1C(F)(F)F -> C=COC(=O)c1ncccc1C(F)(F)F + hydrogen bromide, Br	18.6
CC(Cl)OC(=O)c1ncccc1C(F)(F)F -> C=COC(=O)c1ncccc1C(F)(F)F + hydrogen chloride, Cl	17.4
C=COC(=O)c1nc(Cl)ccc1C(F)(F)F + hydrogen chloride, Cl -> C=COC(=O)c1ncccc1C(F)(F)F + chlorine, ClCl	29.6
COCOC(Cl)(OC(C)Cl)S(=O)(=O)c1n[nH]c(F)n1 -> C=COC(Cl)(OCOC)S(=O)(=O)c1n[nH]c(F)n1 + hydrogen chloride, Cl	17.1
COCOC(Cl)(OCCCl)S(=O)(=O)c1n[nH]c(F)n1 -> C=COC(Cl)(OCOC)S(=O)(=O)c1n[nH]c(F)n1 + hydrogen chloride, Cl	13.9
COCOC(Cl)(OC1CC=CCC1)S(=O)(=O)c1n[nH]c(F)n1 -> C=COC(Cl)(OCOC)S(=O)(=O)c1n[nH]c(F)n1 + 1,3-butadiene, C=CC=C	42.1
COCOC(Cl)(OC(C)O)S(=O)(=O)c1n[nH]c(F)n1 -> C=COC(Cl)(OCOC)S(=O)(=O)c1n[nH]c(F)n1 + water, O	22.6
COCOC(Cl)(OCCBr)S(=O)(=O)c1n[nH]c(F)n1 -> C=COC(Cl)(OCOC)S(=O)(=O)c1n[nH]c(F)n1 + hydrogen bromide, Br	15.2
CCOC(Cl)(OCOC)S(=O)(=O)c1n[nH]c(F)n1 -> C=COC(Cl)(OCOC)S(=O)(=O)c1n[nH]c(F)n1 + hydrogen, [H][H]	31.0
C=COC(Cl)(OCOCCl)S(=O)(=O)c1n[nH]c(F)n1 + hydrogen chloride, Cl -> C=COC(Cl)(OCOC)S(=O)(=O)c1n[nH]c(F)n1 + chlorine, ClCl	28.5
C=COC(O)(OCOC)S(=O)(=O)c1n[nH]c(F)n1 + hydrogen chloride, Cl -> C=COC(Cl)(OCOC)S(=O)(=O)c1n[nH]c(F)n1 + water, O	6.9
CC(O)OCc1cc(OC2CC2)ncc1C(=O)Nc1nnc(Cl)[nH]1 -> C=COCc1cc(OC2CC2)ncc1C(=O)Nc1nnc(Cl)[nH]1 + water, O	13.5
O=C(Nc1nnc(Cl)[nH]1)c1cnc(OC2CC2)cc1COC1CC=CCC1 -> C=COCc1cc(OC2CC2)ncc1C(=O)Nc1nnc(Cl)[nH]1 + 1,3-butadiene, C=CC=C	41.8
C=COCc1cc(OC2(Cl)CC2)ncc1C(=O)Nc1nnc(Cl)[nH]1 + hydrogen chloride, Cl -> C=COCc1cc(OC2CC2)ncc1C(=O)Nc1nnc(Cl)[nH]1 + chlorine, ClCl	27.9
O=C(Nc1nnc(Cl)[nH]1)c1cnc(OC2CC2)cc1COC(Br)CBr -> C=COCc1cc(OC2CC2)ncc1C(=O)Nc1nnc(Cl)[nH]1 + bromine, BrBr	28.2
CCOCc1cc(OC2CC2)ncc1C(=O)Nc1nnc(Cl)[nH]1 -> C=COCc1cc(OC2CC2)ncc1C(=O)Nc1nnc(Cl)[nH]1 + hydrogen, [H][H]	27.4
methyl vinyl ether, C=COC + Cc1cc(OC2CC2)ncc1C(=O)Nc1nnc(Cl)[nH]1 -> C=COCc1cc(OC2CC2)ncc1C(=O)Nc1nnc(Cl)[nH]1 + methane, C	-4.8
O=C(Nc1nnc(Cl)[nH]1)c1cnc(OC2CC2)cc1COCCO -> C=COCc1cc(OC2CC2)ncc1C(=O)Nc1nnc(Cl)[nH]1 + water, O	8.0
C=COCc1cc(OCCC)ncc1C(=O)Nc1nnc(Cl)[nH]1 -> C=COCc1cc(OC2CC2)ncc1C(=O)Nc1nnc(Cl)[nH]1 + hydrogen, [H][H]	37.2
Cc1c(C=NOCCBr)c(S(N)(=O)=O)cc(C(=O)F)c1CN -> C=CON=Cc1c(S(N)(=O)=O)cc(C(=O)F)c(CN)c1C + hydrogen bromide, Br	15.3
C=CON=Cc1c(S(N)(=O)=O)cc(C)c(CN)c1C + O=CF -> C=CON=Cc1c(S(N)(=O)=O)cc(C(=O)F)c(CN)c1C + methane, C	-8.4
Cc1c(C=NOCCO)c(S(N)(=O)=O)cc(C(=O)F)c1CN -> C=CON=Cc1c(S(N)(=O)=O)cc(C(=O)F)c(CN)c1C + water, O	5.0
CCON=Cc1c(S(N)(=O)=O)cc(C(=O)F)c(CN)c1C -> C=CON=Cc1c(S(N)(=O)=O)cc(C(=O)F)c(CN)c1C + hydrogen, [H][H]	27.9
Cc1c(C=NOC(C)Cl)c(S(N)(=O)=O)cc(C(=O)F)c1CN -> C=CON=Cc1c(S(N)(=O)=O)cc(C(=O)F)c(CN)c1C + hydrogen chloride, Cl	18.1
C=CONCc1c(S(N)(=O)=O)cc(C(=O)F)c(CN)c1C -> C=CON=Cc1c(S(N)(=O)=O)cc(C(=O)F)c(CN)c1C + hydrogen, [H][H]	14.5
C=CON=Cc1c(S(N)(=O)=O)cc(C(=O)F)c(CN)c1CCl + hydrogen chloride, Cl -> C=CON=Cc1c(S(N)(=O)=O)cc(C(=O)F)c(CN)c1C + chlorine, ClCl	25.7
C=CON=Cc1c(C)c(CN)c(C(=O)F)c(Cl)c1S(N)(=O)=O + hydrogen chloride, Cl -> C=CON=Cc1c(S(N)(=O)=O)cc(C(=O)F)c(CN)c1C + chlorine, ClCl	17.5
CN1CCCC(OC(F)(F)F)C(NOCCCl)C1 -> C=CONC1CN(C)CCCC1OC(F)(F)F + hydrogen chloride, Cl	10.9
C=CONC1(Cl)CN(C)CCCC1OC(F)(F)F + hydrogen chloride, Cl -> C=CONC1CN(C)CCCC1OC(F)(F)F + chlorine, ClCl	29.7
CCONC1CN(C)CCCC1OC(F)(F)F -> C=CONC1CN(C)CCCC1OC(F)(F)F + hydrogen, [H][H]	26.9
CN1CCCC(OC(F)(F)F)C(NOC2CC=CCC2)C1 -> C=CONC1CN(C)CCCC1OC(F)(F)F + 1,3-butadiene, C=CC=C	40.5
CC(Cl)ONC1CN(C)CCCC1OC(F)(F)F -> C=CONC1CN(C)CCCC1OC(F)(F)F + hydrogen chloride, Cl	15.3
CN1CCCC(OC(F)(F)F)C(NOCCBr)C1 -> C=CONC1CN(C)CCCC1OC(F)(F)F + hydrogen bromide, Br	14.1
CC(O)ONC1CN(C)CCCC1OC(F)(F)F -> C=CONC1CN(C)CCCC1OC(F)(F)F + water, O	18.9
CN1CCCC(OC(F)(F)F)C(NOCCO)C1 -> C=CONC1CN(C)CCCC1OC(F)(F)F + water, O	7.3